**Calculated conformers (isolated molecules, atoms numbered as in the SMILES, hydrogens last, machine-learned potential, ±0.1 kcal/mol)**

C=C[C@H](O/C=C/NC(C)=O)OC(C)=O:

{"conformer": "1", "shape": "C1-C2-C3-O4 -125°; C2-C3-O4-C5 172°; C3-O4-C5-C6 139°; C5-C6-N7-C8 178°; C6-N7-C8-C9 179°", "energy_above_the_lowest_kcal_per_mol": 0.00}
{"conformer": "2", "shape": "C1-C2-C3-O4 -10°; C2-C3-O4-C5 170°; C3-O4-C5-C6 140°; C5-C6-N7-C8 178°; C6-N7-C8-C9 180°", "energy_above_the_lowest_kcal_per_mol": 0.06}
{"conformer": "3", "shape": "C1-C2-C3-O4 -134°; C2-C3-O4-C5 172°; C3-O4-C5-C6 1°; C5-C6-N7-C8 -154°; C6-N7-C8-C9 -177°", "energy_above_the_lowest_kcal_per_mol": 0.22}
{"conformer": "4", "shape": "C1-C2-C3-O4 -10°; C2-C3-O4-C5 156°; C3-O4-C5-C6 -174°; C5-C6-N7-C8 -176°; C6-N7-C8-C9 179°", "energy_above_the_lowest_kcal_per_mol": 0.59}
{"conformer": "5", "shape": "C1-C2-C3-O4 -137°; C2-C3-O4-C5 171°; C3-O4-C5-C6 171°; C5-C6-N7-C8 4°; C6-N7-C8-C9 180°", "energy_above_the_lowest_kcal_per_mol": 0.89}

C=C[C@H](O/C=C\NC(C)=O)OC(C)=O:

{"conformer": "1", "shape": "C1-C2-C3-O4 -124°; C2-C3-O4-C5 170°; C3-O4-C5-C6 160°; C5-C6-N7-C8 -179°; C6-N7-C8-C9 177°", "energy_above_the_lowest_kcal_per_mol": 0.00}
{"conformer": "2", "shape": "C1-C2-C3-O4 -14°; C2-C3-O4-C5 169°; C3-O4-C5-C6 150°; C5-C6-N7-C8 -179°; C6-N7-C8-C9 176°", "energy_above_the_lowest_kcal_per_mol": 0.10}
{"conformer": "3", "shape": "C1-C2-C3-O4 -124°; C2-C3-O4-C5 168°; C3-O4-C5-C6 168°; C5-C6-N7-C8 178°; C6-N7-C8-C9 -177°", "energy_above_the_lowest_kcal_per_mol": 0.10}
{"conformer": "4", "shape": "C1-C2-C3-O4 -110°; C2-C3-O4-C5 -62°; C3-O4-C5-C6 -115°; C5-C6-N7-C8 175°; C6-N7-C8-C9 -177°", "energy_above_the_lowest_kcal_per_mol": 0.15}
{"conformer": "5", "shape": "C1-C2-C3-O4 -134°; C2-C3-O4-C5 169°; C3-O4-C5-C6 159°; C5-C6-N7-C8 -180°; C6-N7-C8-C9 179°", "energy_above_the_lowest_kcal_per_mol": 0.55}

C#Cc1nccc(/C=N/O)c1NO:

{"conformer": "1", "shape": "C6-C7-C8-N9 179°; C8-N9-O10-H18 179°; C7-C11-N12-O13 -62°; C11-N12-O13-H20 94°; hydrogen bond O13-H···N9 1.90 Å", "energy_above_the_lowest_kcal_per_mol": 0.00}
{"conformer": "2", "shape": "C6-C7-C8-N9 -19°; C8-N9-O10-H18 179°; C7-C11-N12-O13 -64°; C11-N12-O13-H20 132°", "energy_above_the_lowest_kcal_per_mol": 1.31}

CC(=O)NC=C=CC(C)C:

{"conformer": "1", "shape": "C1-C2-N4-C5 -180°; C2-N4-C5-C6 -178°; C6-C7-C8-C9 -123°", "energy_above_the_lowest_kcal_per_mol": 0.00}
{"conformer": "2", "shape": "C1-C2-N4-C5 179°; C2-N4-C5-C6 -180°; C6-C7-C8-C9 -3°", "energy_above_the_lowest_kcal_per_mol": 0.02}
{"conformer": "3", "shape": "C1-C2-N4-C5 179°; C2-N4-C5-C6 -179°; C6-C7-C8-C9 -115°", "energy_above_the_lowest_kcal_per_mol": 0.35}
{"conformer": "4", "shape": "C1-C2-N4-C5 -178°; C2-N4-C5-C6 179°; C6-C7-C8-C9 -119°", "energy_above_the_lowest_kcal_per_mol": 0.35}
{"conformer": "5", "shape": "C1-C2-N4-C5 178°; C2-N4-C5-C6 -179°; C6-C7-C8-C9 -120°", "energy_above_the_lowest_kcal_per_mol": 0.36}